## Conformers, calculated (isolated molecules, atoms numbered as in the SMILES, hydrogens last, machine-learned potential, ±0.4 kJ/mol)

### NC(=O)C[P@@H][SiH3]

conformer  shape                                                    relative energy (kJ/mol)
1          H7-N1-C2-O3 -175°; N1-C2-C4-P5 -99°; C2-C4-P5-Si6 -38°   0.0
2          H7-N1-C2-O3 -171°; N1-C2-C4-P5 104°; C2-C4-P5-Si6 -45°   3.3
3          H7-N1-C2-O3 -165°; N1-C2-C4-P5 -49°; C2-C4-P5-Si6 -170°  5.2

### CC(=O)N[C@@H]1CCNCC[C@@H]2CCCC[C@H]21

conformer  shape                                                                                                              relative energy (kJ/mol)
1          C1-C2-N4-C5 -178°; C2-N4-C5-C6 -149°; C10 on C11 equatorial; C5 on C16 equatorial; hydrogen bond N4-H···N8 2.01 Å  0.0
2          C1-C2-N4-C5 178°; C2-N4-C5-C6 65°; C10 on C11 equatorial; C5 on C16 equatorial                                     20.5
3          C1-C2-N4-C5 179°; C2-N4-C5-C6 -81°; C10 on C11 equatorial; C5 on C16 equatorial                                    22.1
4          C1-C2-N4-C5 -178°; C2-N4-C5-C6 62°; C10 on C11 equatorial; C5 on C16 equatorial                                    26.7
5          C1-C2-N4-C5 176°; C2-N4-C5-C6 -81°                                                                                 31.7

### CC(=O)N[C@@H]1CCNCC[C@H]2CCCC[C@@H]21

conformer  shape                                                                              relative energy (kJ/mol)
1          C1-C2-N4-C5 179°; C2-N4-C5-C6 -78°; C10 on C11 equatorial; C5 on C16 equatorial    0.0
2          C1-C2-N4-C5 -178°; C2-N4-C5-C6 -148°; C10 on C11 equatorial; C5 on C16 equatorial  0.4
3          C1-C2-N4-C5 -177°; C2-N4-C5-C6 -145°; C10 on C11 equatorial; C5 on C16 equatorial  1.6
4          C1-C2-N4-C5 179°; C2-N4-C5-C6 -81°; C10 on C11 equatorial; C5 on C16 equatorial    10.4
5          C1-C2-N4-C5 12°; C2-N4-C5-C6 -148°; C10 on C11 equatorial; C5 on C16 equatorial    11.0

### CC(=O)N[C@@H]1CCNCC[C@H]2CCCC[C@H]21

conformer  shape                                                                                                         relative energy (kJ/mol)
1          C1-C2-N4-C5 -174°; C2-N4-C5-C6 -142°; C10 on C11 axial; C5 on C16 equatorial; hydrogen bond N4-H···N8 2.15 Å  0.0
2          C1-C2-N4-C5 176°; C2-N4-C5-C6 -74°; C10 on C11 axial; C5 on C16 equatorial                                    8.1
3          C1-C2-N4-C5 179°; C2-N4-C5-C6 -80°; C10 on C11 axial; C5 on C16 equatorial                                    10.8
4          C1-C2-N4-C5 180°; C2-N4-C5-C6 -70°; C10 on C11 axial; C5 on C16 equatorial                                    13.6
5          C1-C2-N4-C5 180°; C2-N4-C5-C6 58°; C10 on C11 axial; C5 on C16 equatorial                                     16.9

### CN(C)[C@@H](Br)CCc1ccc(C#N)cc1

conformer  shape                                                                   relative energy (kJ/mol)
1          C1-N2-C4-Br5 67°; N2-C4-C6-C7 57°; C4-C6-C7-C8 59°; C6-C7-C8-C9 77°     0.0
2          C1-N2-C4-Br5 65°; N2-C4-C6-C7 165°; C4-C6-C7-C8 178°; C6-C7-C8-C9 92°   3.4
3          C1-N2-C4-Br5 -65°; N2-C4-C6-C7 61°; C4-C6-C7-C8 -82°; C6-C7-C8-C9 105°  4.3
4          C1-N2-C4-Br5 -67°; N2-C4-C6-C7 56°; C4-C6-C7-C8 176°; C6-C7-C8-C9 -94°  4.3
5          C1-N2-C4-Br5 65°; N2-C4-C6-C7 146°; C4-C6-C7-C8 65°; C6-C7-C8-C9 72°    14.1

### FC(F)(F)[C@@]12CCNC[C@H]1CCCO2

conformer  shape                                                                                                                                     relative energy (kJ/mol)
1          F1-C2-C5-C6 -58°; C2 on C5 axial; O14 on C5 equatorial; C11 on C10 equatorial; C2 on C5 axial; C6 on C5 equatorial; C9 on C10 equatorial  0.0
2          F1-C2-C5-C6 174°                                                                                                                          12.2
3          F1-C2-C5-C6 -53°                                                                                                                          20.1